## Conformers of C=C[C@@H](N=C=O)P(C)C, computed (isolated molecules, atoms numbered as in the SMILES, hydrogens last, ±0.1 kcal/mol)

| conformer | shape | energy above the lowest (kcal/mol) |
| --- | --- | --- |
| 1 | C1-C2-C3-N4 -6°; C2-C3-N4-C5 -153°; C2-C3-P7-C8 -73° | 0.00 |
| 2 | C1-C2-C3-N4 -12°; C2-C3-N4-C5 173°; C2-C3-P7-C8 48° | 1.53 |
| 3 | C1-C2-C3-N4 130°; C2-C3-N4-C5 -82°; C2-C3-P7-C8 73° | 1.99 |
| 4 | C1-C2-C3-N4 129°; C2-C3-N4-C5 -78°; C2-C3-P7-C8 -71° | 2.04 |